# Effects of one substituent, calculated (isolated molecules, 298.15 K, ±0.4 kcal/mol)

## Bond dissociation enthalpy

substituent: molecule, product, bond dissociation enthalpy (kcal/mol)
- 4-methoxyphenyl: COc1ccc(CC(S)CO)cc1, [CH2]c1ccc(OC)cc1 + OC[CH]S, 72.3
- mercapto: OCC(S)CS, OC[CH]S + [CH2]S, 77.8
- hydroxy: OCC(S)CO, [CH2]O + OC[CH]S, 82.6
- isopropyl: CC(C)CC(S)CO, [CH2]C(C)C + OC[CH]S, 83.8
- trifluoromethyl: OCC(S)CC(F)(F)F, OC[CH]S + [CH2]C(F)(F)F, 84.8
- H: CC(S)CO, [CH3] + OC[CH]S, 84.8

substituent: molecule, product, bond dissociation enthalpy (kcal/mol)
- methylsulfonyl: CC(=O)NN1CCC(S(C)(=O)=O)C1, CC(=O)NN1C[CH]C(S(C)(=O)=O)C1 + [H], 96.3
- acetamido: CC(=O)NC1CCN(NC(C)=O)C1, CC(=O)NC1[CH]CN(NC(C)=O)C1 + [H], 97.0
- methylthio: CSC1CCN(NC(C)=O)C1, CSC1[CH]CN(NC(C)=O)C1 + [H], 97.1
- mercapto: CC(=O)NN1CCC(S)C1, CC(=O)NN1C[CH]C(S)C1 + [H], 97.2
- benzyl: CC(=O)NN1CCC(Cc2ccccc2)C1, CC(=O)NN1C[CH]C(Cc2ccccc2)C1 + [H], 97.5
- ethyl: CCC1CCN(NC(C)=O)C1, CCC1[CH]CN(NC(C)=O)C1 + [H], 97.6
- H: CC(=O)NN1CCCC1, CC(=O)NN1C[CH]CC1 + [H], 97.6
- methyl: CC(=O)NN1CCC(C)C1, CC(=O)NN1C[CH]C(C)C1 + [H], 97.7
- isopropyl: CC(=O)NN1CCC(C(C)C)C1, CC(=O)NN1C[CH]C(C(C)C)C1 + [H], 97.7
- cyclopropyl: CC(=O)NN1CCC(C2CC2)C1, CC(=O)NN1C[CH]C(C2CC2)C1 + [H], 97.7
- phenyl: CC(=O)NN1CCC(c2ccccc2)C1, CC(=O)NN1C[CH]C(c2ccccc2)C1 + [H], 97.8
- aminomethyl: CC(=O)NN1CCC(CN)C1, CC(=O)NN1C[CH]C(CN)C1 + [H], 97.8
- carbamoyl: CC(=O)NN1CCC(C(N)=O)C1, CC(=O)NN1C[CH]C(C(N)=O)C1 + [H], 98.0
- bromo: CC(=O)NN1CCC(Br)C1, CC(=O)NN1C[CH]C(Br)C1 + [H], 98.0
- tert-butyl: CC(=O)NN1CCC(C(C)(C)C)C1, CC(=O)NN1C[CH]C(C(C)(C)C)C1 + [H], 98.1
- formyl: CC(=O)NN1CCC(C=O)C1, CC(=O)NN1C[CH]C(C=O)C1 + [H], 98.1
- methoxycarbonyl: COC(=O)C1CCN(NC(C)=O)C1, COC(=O)C1[CH]CN(NC(C)=O)C1 + [H], 98.1
- hydroxymethyl: CC(=O)NN1CCC(CO)C1, CC(=O)NN1C[CH]C(CO)C1 + [H], 98.2
- acetyl: CC(=O)NN1CCC(C(C)=O)C1, CC(=O)NN1C[CH]C(C(C)=O)C1 + [H], 98.3
- vinyl: C=CC1CCN(NC(C)=O)C1, C=CC1[CH]CN(NC(C)=O)C1 + [H], 98.3
- amino: CC(=O)NN1CCC(N)C1, CC(=O)NN1C[CH]C(N)C1 + [H], 98.6
- dimethylamino: CC(=O)NN1CCC(N(C)C)C1, CC(=O)NN1C[CH]C(N(C)C)C1 + [H], 98.9
- chloro: CC(=O)NN1CCC(Cl)C1, CC(=O)NN1C[CH]C(Cl)C1 + [H], 99.1
- carboxy: CC(=O)NN1CCC(C(=O)O)C1, CC(=O)NN1C[CH]C(C(=O)O)C1 + [H], 99.1
- ethynyl: C#CC1CCN(NC(C)=O)C1, C#CC1[CH]CN(NC(C)=O)C1 + [H], 99.3
- methoxy: COC1CCN(NC(C)=O)C1, COC1[CH]CN(NC(C)=O)C1 + [H], 99.4
- acetoxy: CC(=O)NN1CCC(OC(C)=O)C1, CC(=O)NN1C[CH]C(OC(C)=O)C1 + [H], 99.4
- trifluoromethyl: CC(=O)NN1CCC(C(F)(F)F)C1, CC(=O)NN1C[CH]C(C(F)(F)F)C1 + [H], 99.5
- nitro: CC(=O)NN1CCC([N+](=O)[O-])C1, CC(=O)NN1C[CH]C([N+](=O)[O-])C1 + [H], 99.8
- cyano: CC(=O)NN1CCC(C#N)C1, CC(=O)NN1C[CH]C(C#N)C1 + [H], 100.3
- fluoro: CC(=O)NN1CCC(F)C1, CC(=O)NN1C[CH]C(F)C1 + [H], 100.4
- hydroxy: CC(=O)NN1CCC(O)C1, CC(=O)NN1C[CH]C(O)C1 + [H], 101.7

## Deprotonation enthalpy

substituent: molecule, product, deprotonation enthalpy (kcal/mol)
- nitro: nitrooxirane (O=[N+]([O-])C1CO1), O=[N+]([O-])[C-]1CO1, 364.5
- methylsulfonyl: methylsulfonyloxirane (CS(=O)(=O)C1CO1), CS(=O)(=O)[C-]1CO1, 367.5
- cyano: cyanooxirane (N#CC1CO1), N#C[C-]1CO1, 372.1
- carboxy: carboxyoxirane (O=C(O)C1CO1), O=C(O)[C-]1CO1, 375.1
- formyl: formyloxirane (O=CC1CO1), O=C[C-]1CO1, 376.3
- acetyl: acetyloxirane (CC(=O)C1CO1), CC(=O)[C-]1CO1, 378.5
- methoxycarbonyl: methoxycarbonyloxirane (COC(=O)C1CO1), COC(=O)[C-]1CO1, 381.9
- carbamoyl: carbamoyloxirane (NC(=O)C1CO1), NC(=O)[C-]1CO1, 384.1